**Bond dissociation enthalpy by substituent, computed (gas phase, 298.15 K, ±0.02 eV)**

substituent	molecule	product	bond dissociation enthalpy (eV)
acetyl	CC(=O)N1CCC(N)CC1	CC(=O)N1CC[C](N)CC1 + [H]	3.948
acetamido	CC(=O)NN1CCC(N)CC1	CC(=O)NN1CC[C](N)CC1 + [H]	3.958
mercapto	NC1CCN(S)CC1	N[C]1CCN(S)CC1 + [H]	3.959
amino	NC1CCN(N)CC1	N[C]1CCN(N)CC1 + [H]	3.959
vinyl	C=CN1CCC(N)CC1	C=CN1CC[C](N)CC1 + [H]	3.965

substituent	molecule	product	bond dissociation enthalpy (eV)
ethyl	CCCCc1cccc(CN)c1	CCCCc1c[c]cc(CN)c1 + [H]	4.870
amino	NCCc1cccc(CN)c1	NCCc1c[c]cc(CN)c1 + [H]	4.871
dimethylamino	CN(C)CCc1cccc(CN)c1	CN(C)CCc1c[c]cc(CN)c1 + [H]	4.871
acetamido	CC(=O)NCCc1cccc(CN)c1	CC(=O)NCCc1c[c]cc(CN)c1 + [H]	4.877
nitro	NCc1cccc(CC[N+](=O)[O-])c1	NCc1c[c]cc(CC[N+](=O)[O-])c1 + [H]	4.882

substituent	molecule	product	bond dissociation enthalpy (eV)
H	C=CCCC=O	C=CC[CH]C=O + [H]	3.944
cyanomethyl	C=CCCC(=O)CC#N	C=CC[CH]C(=O)CC#N + [H]	3.960
fluoro	C=CCCC(=O)F	C=CC[CH]C(=O)F + [H]	4.089
phenoxy	C=CCCC(=O)Oc1ccccc1	C=CC[CH]C(=O)Oc1ccccc1 + [H]	4.092
methoxy	C=CCCC(=O)OC	C=CC[CH]C(=O)OC + [H]	4.098